**Computed conformers (isolated molecules, atoms numbered as in the SMILES, hydrogens last, from a machine-learned potential, ±0.4 kJ/mol)**

**CCOC1(C=O)CCCCC1**

| conformer | shape | ΔE (kJ/mol) |
| --- | --- | --- |
| 1 | C1-C2-O3-C4 169°; C2-O3-C4-C5 -69°; O3-C4-C5-O6 149°; O3 on C4 axial; C5 on C4 equatorial | 0.00 |
| 2 | C1-C2-O3-C4 171°; C2-O3-C4-C5 -69°; O3-C4-C5-O6 124°; O3 on C4 equatorial; C5 on C4 axial | 3.38 |
| 3 | C1-C2-O3-C4 165°; C2-O3-C4-C5 -70°; O3-C4-C5-O6 -2°; O3 on C4 axial; C5 on C4 equatorial | 4.82 |
| 4 | C1-C2-O3-C4 67°; C2-O3-C4-C5 -80°; O3-C4-C5-O6 151°; O3 on C4 axial; C5 on C4 equatorial | 6.79 |

**C#CCOc1cc(C(=O)OC)c(C(C)(C)C=O)c([C@H](N)O)c1**

| conformer | shape | ΔE (kJ/mol) |
| --- | --- | --- |
| 1 | C2-C3-O4-C5 71°; C3-O4-C5-C6 178°; C6-C7-C8-O9 -119°; C7-C8-O10-C11 -176°; C7-C12-C13-C14 -103°; hydrogen bond O21-H···O17 2.18 Å | 0.00 |
| 2 | C2-C3-O4-C5 -70°; C3-O4-C5-C6 -179°; C6-C7-C8-O9 -60°; C7-C8-O10-C11 -178°; C7-C12-C13-C14 -24° | 3.60 |
| 3 | C2-C3-O4-C5 -70°; C3-O4-C5-C6 -1°; C6-C7-C8-O9 55°; C7-C8-O10-C11 178°; C7-C12-C13-C14 -101° | 10.75 |
| 4 | C2-C3-O4-C5 -180°; C3-O4-C5-C6 180°; C6-C7-C8-O9 115°; C7-C8-O10-C11 176°; C7-C12-C13-C14 85° | 16.64 |
| 5 | C2-C3-O4-C5 -71°; C3-O4-C5-C6 178°; C6-C7-C8-O9 -101°; C7-C8-O10-C11 179°; C7-C12-C13-C14 -80° | 20.80 |

**CC(=O)[C@]1(OC(=O)c2cccnc2C(C)(C)C)CCNCS1**

| conformer | shape | ΔE (kJ/mol) |
| --- | --- | --- |
| 1 | C1-C2-C4-O5 -34°; C2-C4-O5-C6 -53°; C4-O5-C6-O7 1°; O5-C6-C8-C9 -117°; N12-C13-C14-C15 -141°; C2 on C4 axial; O5 on C4 equatorial | 0.00 |
| 2 | C1-C2-C4-O5 -32°; C2-C4-O5-C6 176°; C4-O5-C6-O7 0°; O5-C6-C8-C9 -58°; N12-C13-C14-C15 -99°; C2 on C4 axial; O5 on C4 equatorial | 9.05 |
| 3 | C1-C2-C4-O5 41°; C2-C4-O5-C6 53°; C4-O5-C6-O7 -17°; O5-C6-C8-C9 -49°; N12-C13-C14-C15 18°; C2 on C4 axial; O5 on C4 equatorial | 9.18 |
| 4 | C1-C2-C4-O5 -32°; C2-C4-O5-C6 175°; C4-O5-C6-O7 4°; O5-C6-C8-C9 58°; N12-C13-C14-C15 -138°; C2 on C4 axial; O5 on C4 equatorial | 9.57 |
| 5 | C1-C2-C4-O5 -35°; C2-C4-O5-C6 -55°; C4-O5-C6-O7 0°; O5-C6-C8-C9 -122°; N12-C13-C14-C15 -24° | 15.32 |

**NC(=O)[C@H]1C[C@H]1/C=C/c1ccc(N)cc1**

| conformer | shape | ΔE (kJ/mol) |
| --- | --- | --- |
| 1 | H16-N1-C2-O3 -9°; N1-C2-C4-C5 165°; C5-C6-C7-C8 -149°; C7-C8-C9-C10 5°; C11-C12-N13-H26 -27° | 0.00 |
| 2 | H16-N1-C2-O3 -166°; N1-C2-C4-C5 166°; C5-C6-C7-C8 -149°; C7-C8-C9-C10 -178°; C11-C12-N13-H26 -155° | 0.18 |
| 3 | H16-N1-C2-O3 11°; N1-C2-C4-C5 -35°; C5-C6-C7-C8 -31°; C7-C8-C9-C10 167°; C11-C12-N13-H26 -157° | 10.46 |
| 4 | H16-N1-C2-O3 -11°; N1-C2-C4-C5 179°; C5-C6-C7-C8 -4°; C7-C8-C9-C10 -9°; C11-C12-N13-H26 -157° | 11.16 |
| 5 | H16-N1-C2-O3 -178°; N1-C2-C4-C5 23°; C5-C6-C7-C8 -30°; C7-C8-C9-C10 -19°; C11-C12-N13-H26 -25° | 18.20 |

**NC(=O)[C@H]1C[C@@H]1/C=C/c1ccc(N)cc1**

| conformer | shape | ΔE (kJ/mol) |
| --- | --- | --- |
| 1 | H16-N1-C2-O3 -169°; N1-C2-C4-C5 152°; C5-C6-C7-C8 151°; C7-C8-C9-C10 9°; C11-C12-N13-H26 28° | 0.00 |
| 2 | H16-N1-C2-O3 -9°; N1-C2-C4-C5 154°; C5-C6-C7-C8 152°; C7-C8-C9-C10 11°; C11-C12-N13-H26 157° | 0.07 |
| 3 | H16-N1-C2-O3 -9°; N1-C2-C4-C5 152°; C5-C6-C7-C8 151°; C7-C8-C9-C10 7°; C11-C12-N13-H26 -28° | 0.16 |
| 4 | H16-N1-C2-O3 -172°; N1-C2-C4-C5 148°; C5-C6-C7-C8 21°; C7-C8-C9-C10 3°; C11-C12-N13-H26 -28° | 3.57 |